Bond lengths and angles, calculated (gas phase, atoms numbered as in the SMILES, hydrogens last)

COC(=O)[C@@H]1CC[C@H](F)C[C@@H]1CN

{"bond": "C1-O2", "length_angstrom": 1.431}
{"bond": "O2-C3", "length_angstrom": 1.345}
{"bond": "C3=O4", "length_angstrom": 1.207}
{"bond": "C3-C5", "length_angstrom": 1.511}
{"bond": "C5-C6", "length_angstrom": 1.537}
{"bond": "C6-C7", "length_angstrom": 1.526}
{"bond": "C7-C8", "length_angstrom": 1.511}
{"bond": "C8-F9", "length_angstrom": 1.395}
{"bond": "C8-C10", "length_angstrom": 1.512}
{"bond": "C10-C11", "length_angstrom": 1.530}
{"bond": "C11-C12", "length_angstrom": 1.524}
{"bond": "C12-N13", "length_angstrom": 1.463}
{"bond": "C11-C5", "length_angstrom": 1.533}
{"bond": "C1-H14", "length_angstrom": 1.087}
{"bond": "C1-H15", "length_angstrom": 1.084}
{"bond": "C1-H16", "length_angstrom": 1.087}
{"bond": "C5-H17", "length_angstrom": 1.089}
{"bond": "C6-H18", "length_angstrom": 1.093}
{"bond": "C6-H19", "length_angstrom": 1.089}
{"bond": "C7-H20", "length_angstrom": 1.093}
{"bond": "C7-H21", "length_angstrom": 1.090}
{"bond": "C8-H22", "length_angstrom": 1.094}
{"bond": "C10-H23", "length_angstrom": 1.090}
{"bond": "C10-H24", "length_angstrom": 1.091}
{"bond": "C11-H25", "length_angstrom": 1.099}
{"bond": "C12-H26", "length_angstrom": 1.096}
{"bond": "C12-H27", "length_angstrom": 1.089}
{"bond": "N13-H28", "length_angstrom": 1.010}
{"bond": "N13-H29", "length_angstrom": 1.012}

{"angle": "C1-O2-C3", "value_degrees": 114.6}
{"angle": "O2-C3-O4", "value_degrees": 122.6}
{"angle": "O2-C3-C5", "value_degrees": 110.4}
{"angle": "O4-C3-C5", "value_degrees": 127.0}
{"angle": "C3-C5-C6", "value_degrees": 109.4}
{"angle": "C3-C5-C11", "value_degrees": 113.8}
{"angle": "C6-C5-C11", "value_degrees": 110.3}
{"angle": "C5-C6-C7", "value_degrees": 111.8}
{"angle": "C6-C7-C8", "value_degrees": 109.6}
{"angle": "C7-C8-F9", "value_degrees": 109.2}
{"angle": "C7-C8-C10", "value_degrees": 111.8}
{"angle": "F9-C8-C10", "value_degrees": 109.1}
{"angle": "C8-C10-C11", "value_degrees": 110.9}
{"angle": "C10-C11-C12", "value_degrees": 110.7}

COC(=O)[C@@H]1CC[C@@H](N(Cc2ncc[nH]2)C(N)=O)N1

{"bond": "C1-O2", "length_angstrom": 1.435}
{"bond": "O2-C3", "length_angstrom": 1.342}
{"bond": "C3=O4", "length_angstrom": 1.203}
{"bond": "C3-C5", "length_angstrom": 1.527}
{"bond": "C5-C6", "length_angstrom": 1.529}
{"bond": "C6-C7", "length_angstrom": 1.536}
{"bond": "C7-C8", "length_angstrom": 1.548}
{"bond": "C8-N9", "length_angstrom": 1.459}
{"bond": "N9-C10", "length_angstrom": 1.463}
{"bond": "C10-C11", "length_angstrom": 1.492}
{"bond": "C11:N12", "length_angstrom": 1.316}
{"bond": "N12:C13", "length_angstrom": 1.378}
{"bond": "C13:C14", "length_angstrom": 1.368}
{"bond": "C14:N15", "length_angstrom": 1.371}
{"bond": "N9-C16", "length_angstrom": 1.383}
{"bond": "C16-N17", "length_angstrom": 1.362}
{"bond": "C16=O18", "length_angstrom": 1.228}
{"bond": "C8-N19", "length_angstrom": 1.467}
{"bond": "N19-C5", "length_angstrom": 1.455}
{"bond": "N15:C11", "length_angstrom": 1.357}
{"bond": "C1-H20", "length_angstrom": 1.083}
{"bond": "C1-H21", "length_angstrom": 1.086}
{"bond": "C1-H22", "length_angstrom": 1.086}
{"bond": "C5-H23", "length_angstrom": 1.091}
{"bond": "C6-H24", "length_angstrom": 1.088}
{"bond": "C6-H25", "length_angstrom": 1.086}
{"bond": "C7-H26", "length_angstrom": 1.088}
{"bond": "C7-H27", "length_angstrom": 1.087}
{"bond": "C8-H28", "length_angstrom": 1.092}
{"bond": "C10-H29", "length_angstrom": 1.086}
{"bond": "C10-H30", "length_angstrom": 1.087}
{"bond": "C13-H31", "length_angstrom": 1.075}
{"bond": "C14-H32", "length_angstrom": 1.074}
{"bond": "N15-H33", "length_angstrom": 1.010}
{"bond": "N17-H34", "length_angstrom": 1.011}
{"bond": "N17-H35", "length_angstrom": 1.003}
{"bond": "N19-H36", "length_angstrom": 1.011}

{"angle": "C1-O2-C3", "value_degrees": 114.4}
{"angle": "O2-C3-O4", "value_degrees": 123.6}
{"angle": "O2-C3-C5", "value_degrees": 112.3}
{"angle": "O4-C3-C5", "value_degrees": 124.0}
{"angle": "C3-C5-C6", "value_degrees": 110.8}
{"angle": "C3-C5-N19", "value_degrees": 115.4}
{"angle": "C6-C5-N19", "value_degrees": 102.7}
{"angle": "C5-C6-C7", "value_degrees": 103.5}
{"angle": "C6-C7-C8", "value_degrees": 105.2}
{"angle": "C7-C8-N9", "value_degrees": 116.4}
{"angle": "C7-C8-N19", "value_degrees": 104.4}
{"angle": "N9-C8-N19", "value_degrees": 112.0}
{"angle": "C8-N9-C10", "value_degrees": 114.8}
{"angle": "C8-N9-C16", "value_degrees": 121.8}

COC(=O)[C@@H]1CC[C@@](N)(C(C)(F)F)C1

{"bond": "C1-O2", "length_angstrom": 1.434}
{"bond": "O2-C3", "length_angstrom": 1.338}
{"bond": "C3=O4", "length_angstrom": 1.209}
{"bond": "C3-C5", "length_angstrom": 1.504}
{"bond": "C5-C6", "length_angstrom": 1.550}
{"bond": "C6-C7", "length_angstrom": 1.526}
{"bond": "C7-C8", "length_angstrom": 1.536}
{"bond": "C8-N9", "length_angstrom": 1.459}
{"bond": "C8-C10", "length_angstrom": 1.527}
{"bond": "C10-C11", "length_angstrom": 1.501}
{"bond": "C10-F12", "length_angstrom": 1.373}
{"bond": "C10-F13", "length_angstrom": 1.372}
{"bond": "C8-C14", "length_angstrom": 1.533}
{"bond": "C14-C5", "length_angstrom": 1.552}
{"bond": "C1-H15", "length_angstrom": 1.087}
{"bond": "C1-H16", "length_angstrom": 1.084}
{"bond": "C1-H17", "length_angstrom": 1.086}
{"bond": "C5-H18", "length_angstrom": 1.087}
{"bond": "C6-H19", "length_angstrom": 1.089}
{"bond": "C6-H20", "length_angstrom": 1.088}
{"bond": "C7-H21", "length_angstrom": 1.090}
{"bond": "C7-H22", "length_angstrom": 1.089}
{"bond": "N9-H23", "length_angstrom": 1.013}
{"bond": "N9-H24", "length_angstrom": 1.012}
{"bond": "C11-H25", "length_angstrom": 1.085}
{"bond": "C11-H26", "length_angstrom": 1.087}
{"bond": "C11-H27", "length_angstrom": 1.087}
{"bond": "C14-H28", "length_angstrom": 1.088}
{"bond": "C14-H29", "length_angstrom": 1.089}

{"angle": "C1-O2-C3", "value_degrees": 114.6}
{"angle": "O2-C3-O4", "value_degrees": 123.1}
{"angle": "O2-C3-C5", "value_degrees": 112.7}
{"angle": "O4-C3-C5", "value_degrees": 124.2}
{"angle": "C3-C5-C6", "value_degrees": 110.6}
{"angle": "C3-C5-C14", "value_degrees": 111.0}
{"angle": "C6-C5-C14", "value_degrees": 105.5}
{"angle": "C5-C6-C7", "value_degrees": 104.7}
{"angle": "C6-C7-C8", "value_degrees": 103.0}
{"angle": "C7-C8-N9", "value_degrees": 114.0}
{"angle": "C7-C8-C10", "value_degrees": 112.0}
{"angle": "C7-C8-C14", "value_degrees": 102.4}
{"angle": "N9-C8-C10", "value_degrees": 107.2}
{"angle": "N9-C8-C14", "value_degrees": 109.1}

COC(=O)[C@@H]1CC[C@](N)(C(C)(F)F)C1

{"bond": "C1-O2", "length_angstrom": 1.432}
{"bond": "O2-C3", "length_angstrom": 1.342}
{"bond": "C3=O4", "length_angstrom": 1.208}
{"bond": "C3-C5", "length_angstrom": 1.508}
{"bond": "C5-C6", "length_angstrom": 1.545}
{"bond": "C6-C7", "length_angstrom": 1.524}
{"bond": "C7-C8", "length_angstrom": 1.532}
{"bond": "C8-N9", "length_angstrom": 1.461}
{"bond": "C8-C10", "length_angstrom": 1.531}
{"bond": "C10-C11", "length_angstrom": 1.504}
{"bond": "C10-F12", "length_angstrom": 1.374}
{"bond": "C10-F13", "length_angstrom": 1.375}
{"bond": "C8-C14", "length_angstrom": 1.545}
{"bond": "C14-C5", "length_angstrom": 1.539}
{"bond": "C1-H15", "length_angstrom": 1.087}
{"bond": "C1-H16", "length_angstrom": 1.084}
{"bond": "C1-H17", "length_angstrom": 1.087}
{"bond": "C5-H18", "length_angstrom": 1.088}
{"bond": "C6-H19", "length_angstrom": 1.089}
{"bond": "C6-H20", "length_angstrom": 1.088}
{"bond": "C7-H21", "length_angstrom": 1.089}
{"bond": "C7-H22", "length_angstrom": 1.090}
{"bond": "N9-H23", "length_angstrom": 1.013}
{"bond": "N9-H24", "length_angstrom": 1.013}
{"bond": "C11-H25", "length_angstrom": 1.086}
{"bond": "C11-H26", "length_angstrom": 1.086}
{"bond": "C11-H27", "length_angstrom": 1.087}
{"bond": "C14-H28", "length_angstrom": 1.088}
{"bond": "C14-H29", "length_angstrom": 1.087}

{"angle": "C1-O2-C3", "value_degrees": 114.6}
{"angle": "O2-C3-O4", "value_degrees": 123.0}
{"angle": "O2-C3-C5", "value_degrees": 111.3}
{"angle": "O4-C3-C5", "value_degrees": 125.7}
{"angle": "C3-C5-C6", "value_degrees": 108.7}
{"angle": "C3-C5-C14", "value_degrees": 111.5}
{"angle": "C6-C5-C14", "value_degrees": 104.9}
{"angle": "C5-C6-C7", "value_degrees": 103.1}
{"angle": "C6-C7-C8", "value_degrees": 103.0}
{"angle": "C7-C8-N9", "value_degrees": 107.9}
{"angle": "C7-C8-C10", "value_degrees": 113.0}
{"angle": "C7-C8-C14", "value_degrees": 104.5}
{"angle": "N9-C8-C10", "value_degrees": 111.2}
{"angle": "N9-C8-C14", "value_degrees": 108.0}